Calculated conformers (gas phase, atoms numbered as in the SMILES, hydrogens last, from a machine-learned potential, ±0.4 kJ/mol)

**O=C(O)CC1C=CC=CC=C1**

conformer: shape, relative energy (kJ/mol)
- 1: O1-C2-O3-H12 1°; O1-C2-C4-C5 11°; C2-C4-C5-C6 -172°, 0.0
- 2: O1-C2-O3-H12 1°; O1-C2-C4-C5 15°; C2-C4-C5-C6 -172°, 0.7
- 3: O1-C2-O3-H12 -1°; O1-C2-C4-C5 109°; C2-C4-C5-C6 -58°, 0.8
- 4: O1-C2-O3-H12 0°; O1-C2-C4-C5 -66°; C2-C4-C5-C6 175°, 2.3

**O=[N+]([O-])c1ccc(C2C=CC=CC=C2)cc1**

- 1: O1-N2-C4-C5 -1°; C6-C7-C8-C9 -119°, 0.0
- 2: O1-N2-C4-C5 179°; C6-C7-C8-C9 125°, 13.7

**OC1C=CC=CC=C1**

- 1: H9-O1-C2-C3 177°, 0.0
- 2: H9-O1-C2-C3 62°, 0.9

**C1=CCN(c2cccs2)C=C1**

- 1: C3-N4-C5-C6 1°, 0.0
- 2: C3-N4-C5-C6 169°, 1.1

**CC(=O)CN1C=CC=CC1**

- 1: C1-C2-C4-N5 -36°; C2-C4-N5-C6 145°, 0.0
- 2: C1-C2-C4-N5 -46°; C2-C4-N5-C6 88°, 2.4
- 3: C1-C2-C4-N5 171°; C2-C4-N5-C6 76°, 2.5
- 4: C1-C2-C4-N5 -39°; C2-C4-N5-C6 -63°, 2.9

**COc1ccc(N2C=CC=CC2)cc1**

- 1: C1-O2-C3-C4 -179°; C5-C6-N7-C8 -37°, 0.0
- 2: C1-O2-C3-C4 1°; C5-C6-N7-C8 -36°, 0.6